# Proton affinities of CC(=O)NC(C)CC#N (calculated, isolated molecules, 298.15 K, machine-learned potential, ±0.5 kcal/mol)

| ion formed | atom | proton affinity (kcal/mol) |
| --- | --- | --- |
| CC(=[OH+])NC(C)CC#N | O | 210.0 |
| CC(=O)NC(C)CC#[NH+] | N | 192.6 |